Computed bond dissociation enthalpy by substituent (gas phase, 298.15 K, ±2 kJ/mol):

{"substituent": "vinyl", "molecule": "C=CC(C)CCC(C)=O", "product": "C=C[CH]C + [CH2]CC(C)=O", "bond_dissociation_enthalpy_kj_per_mol": 311.2}
{"substituent": "phenyl", "molecule": "CC(=O)CCC(C)c1ccccc1", "product": "[CH2]CC(C)=O + C[CH]c1ccccc1", "bond_dissociation_enthalpy_kj_per_mol": 324.7}
{"substituent": "ethynyl", "molecule": "C#CC(C)CCC(C)=O", "product": "C#C[CH]C + [CH2]CC(C)=O", "bond_dissociation_enthalpy_kj_per_mol": 329.3}
{"substituent": "formyl", "molecule": "CC(=O)CCC(C)C=O", "product": "[CH2]CC(C)=O + C[CH]C=O", "bond_dissociation_enthalpy_kj_per_mol": 332.4}
{"substituent": "dimethylamino", "molecule": "CC(=O)CCC(C)N(C)C", "product": "[CH2]CC(C)=O + C[CH]N(C)C", "bond_dissociation_enthalpy_kj_per_mol": 338.1}
{"substituent": "acetyl", "molecule": "CC(=O)CCC(C)C(C)=O", "product": "[CH2]CC(C)=O + C[CH]C(C)=O", "bond_dissociation_enthalpy_kj_per_mol": 338.6}
{"substituent": "carboxy", "molecule": "CC(=O)CCC(C)C(=O)O", "product": "[CH2]CC(C)=O + C[CH]C(=O)O", "bond_dissociation_enthalpy_kj_per_mol": 346.0}
{"substituent": "cyano", "molecule": "CC(=O)CCC(C)C#N", "product": "[CH2]CC(C)=O + C[CH]C#N", "bond_dissociation_enthalpy_kj_per_mol": 346.8}
{"substituent": "methoxycarbonyl", "molecule": "COC(=O)C(C)CCC(C)=O", "product": "C[CH]C(=O)OC + [CH2]CC(C)=O", "bond_dissociation_enthalpy_kj_per_mol": 348.8}
{"substituent": "methylthio", "molecule": "CSC(C)CCC(C)=O", "product": "C[CH]SC + [CH2]CC(C)=O", "bond_dissociation_enthalpy_kj_per_mol": 349.6}
{"substituent": "amino", "molecule": "CC(=O)CCC(C)N", "product": "[CH2]CC(C)=O + C[CH]N", "bond_dissociation_enthalpy_kj_per_mol": 351.3}
{"substituent": "mercapto", "molecule": "CC(=O)CCC(C)S", "product": "[CH2]CC(C)=O + C[CH]S", "bond_dissociation_enthalpy_kj_per_mol": 353.4}
{"substituent": "carbamoyl", "molecule": "CC(=O)CCC(C)C(N)=O", "product": "[CH2]CC(C)=O + C[CH]C(N)=O", "bond_dissociation_enthalpy_kj_per_mol": 354.9}
{"substituent": "acetamido", "molecule": "CC(=O)CCC(C)NC(C)=O", "product": "[CH2]CC(C)=O + C[CH]NC(C)=O", "bond_dissociation_enthalpy_kj_per_mol": 359.0}
{"substituent": "tert-butyl", "molecule": "CC(=O)CCC(C)C(C)(C)C", "product": "[CH2]CC(C)=O + C[CH]C(C)(C)C", "bond_dissociation_enthalpy_kj_per_mol": 359.2}
{"substituent": "isopropyl", "molecule": "CC(=O)CCC(C)C(C)C", "product": "[CH2]CC(C)=O + C[CH]C(C)C", "bond_dissociation_enthalpy_kj_per_mol": 360.9}
{"substituent": "methoxy", "molecule": "COC(C)CCC(C)=O", "product": "C[CH]OC + [CH2]CC(C)=O", "bond_dissociation_enthalpy_kj_per_mol": 361.5}
{"substituent": "cyclopropyl", "molecule": "CC(=O)CCC(C)C1CC1", "product": "[CH2]CC(C)=O + C[CH]C1CC1", "bond_dissociation_enthalpy_kj_per_mol": 363.4}
{"substituent": "ethyl", "molecule": "CCC(C)CCC(C)=O", "product": "C[CH]CC + [CH2]CC(C)=O", "bond_dissociation_enthalpy_kj_per_mol": 363.4}
{"substituent": "hydroxy", "molecule": "CC(=O)CCC(C)O", "product": "[CH2]CC(C)=O + C[CH]O", "bond_dissociation_enthalpy_kj_per_mol": 365.0}
{"substituent": "methyl", "molecule": "CC(=O)CCC(C)C", "product": "[CH2]CC(C)=O + C[CH]C", "bond_dissociation_enthalpy_kj_per_mol": 365.1}
{"substituent": "nitro", "molecule": "CC(=O)CCC(C)[N+](=O)[O-]", "product": "[CH2]CC(C)=O + C[CH][N+](=O)[O-]", "bond_dissociation_enthalpy_kj_per_mol": 370.3}
{"substituent": "benzyl", "molecule": "CC(=O)CCC(C)Cc1ccccc1", "product": "[CH2]CC(C)=O + C[CH]Cc1ccccc1", "bond_dissociation_enthalpy_kj_per_mol": 370.5}
{"substituent": "H", "molecule": "CCCCC(C)=O", "product": "[CH2]C + [CH2]CC(C)=O", "bond_dissociation_enthalpy_kj_per_mol": 370.8}
{"substituent": "aminomethyl", "molecule": "CC(=O)CCC(C)CN", "product": "[CH2]CC(C)=O + C[CH]CN", "bond_dissociation_enthalpy_kj_per_mol": 371.7}
{"substituent": "chloro", "molecule": "CC(=O)CCC(C)Cl", "product": "[CH2]CC(C)=O + C[CH]Cl", "bond_dissociation_enthalpy_kj_per_mol": 373.9}
{"substituent": "trifluoromethyl", "molecule": "CC(=O)CCC(C)C(F)(F)F", "product": "[CH2]CC(C)=O + C[CH]C(F)(F)F", "bond_dissociation_enthalpy_kj_per_mol": 377.6}
{"substituent": "bromo", "molecule": "CC(=O)CCC(C)Br", "product": "[CH2]CC(C)=O + C[CH]Br", "bond_dissociation_enthalpy_kj_per_mol": 378.5}
{"substituent": "hydroxymethyl", "molecule": "CC(=O)CCC(C)CO", "product": "[CH2]CC(C)=O + C[CH]CO", "bond_dissociation_enthalpy_kj_per_mol": 379.2}
{"substituent": "acetoxy", "molecule": "CC(=O)CCC(C)OC(C)=O", "product": "[CH2]CC(C)=O + C[CH]OC(C)=O", "bond_dissociation_enthalpy_kj_per_mol": 379.7}
{"substituent": "methylsulfonyl", "molecule": "CC(=O)CCC(C)S(C)(=O)=O", "product": "[CH2]CC(C)=O + C[CH]S(C)(=O)=O", "bond_dissociation_enthalpy_kj_per_mol": 383.4}
{"substituent": "fluoro", "molecule": "CC(=O)CCC(C)F", "product": "[CH2]CC(C)=O + C[CH]F", "bond_dissociation_enthalpy_kj_per_mol": 386.0}
{"substituent": "sulfooxy", "molecule": "CC(=O)CCC(C)OS(=O)(=O)O", "product": "[CH2]CC(C)=O + C[CH]OS(=O)(=O)O", "bond_dissociation_enthalpy_kj_per_mol": 403.4}

{"substituent": "vinyl", "molecule": "C=CCC(=O)c1cccc(CN)c1", "product": "[CH2]C=C + NCc1cccc([C]=O)c1", "bond_dissociation_enthalpy_kj_per_mol": 288.5}
{"substituent": "ethynyl", "molecule": "C#CCC(=O)c1cccc(CN)c1", "product": "C#C[CH2] + NCc1cccc([C]=O)c1", "bond_dissociation_enthalpy_kj_per_mol": 298.4}
{"substituent": "phenyl", "molecule": "NCc1cccc(C(=O)Cc2ccccc2)c1", "product": "NCc1cccc([C]=O)c1 + [CH2]c1ccccc1", "bond_dissociation_enthalpy_kj_per_mol": 302.4}
{"substituent": "dimethylamino", "molecule": "CN(C)CC(=O)c1cccc(CN)c1", "product": "[CH2]N(C)C + NCc1cccc([C]=O)c1", "bond_dissociation_enthalpy_kj_per_mol": 311.7}
{"substituent": "cyano", "molecule": "N#CCC(=O)c1cccc(CN)c1", "product": "[CH2]C#N + NCc1cccc([C]=O)c1", "bond_dissociation_enthalpy_kj_per_mol": 313.1}
{"substituent": "formyl", "molecule": "NCc1cccc(C(=O)CC=O)c1", "product": "NCc1cccc([C]=O)c1 + [CH2]C=O", "bond_dissociation_enthalpy_kj_per_mol": 316.5}
{"substituent": "methylthio", "molecule": "CSCC(=O)c1cccc(CN)c1", "product": "[CH2]SC + NCc1cccc([C]=O)c1", "bond_dissociation_enthalpy_kj_per_mol": 320.1}
{"substituent": "mercapto", "molecule": "NCc1cccc(C(=O)CS)c1", "product": "NCc1cccc([C]=O)c1 + [CH2]S", "bond_dissociation_enthalpy_kj_per_mol": 322.4}
{"substituent": "amino", "molecule": "NCC(=O)c1cccc(CN)c1", "product": "[CH2]N + NCc1cccc([C]=O)c1", "bond_dissociation_enthalpy_kj_per_mol": 323.9}
{"substituent": "acetyl", "molecule": "CC(=O)CC(=O)c1cccc(CN)c1", "product": "[CH2]C(C)=O + NCc1cccc([C]=O)c1", "bond_dissociation_enthalpy_kj_per_mol": 326.3}
{"substituent": "methoxy", "molecule": "COCC(=O)c1cccc(CN)c1", "product": "[CH2]OC + NCc1cccc([C]=O)c1", "bond_dissociation_enthalpy_kj_per_mol": 326.8}
{"substituent": "methoxycarbonyl", "molecule": "COC(=O)CC(=O)c1cccc(CN)c1", "product": "[CH2]C(=O)OC + NCc1cccc([C]=O)c1", "bond_dissociation_enthalpy_kj_per_mol": 329.2}
{"substituent": "carboxy", "molecule": "NCc1cccc(C(=O)CC(=O)O)c1", "product": "NCc1cccc([C]=O)c1 + [CH2]C(=O)O", "bond_dissociation_enthalpy_kj_per_mol": 330.7}
{"substituent": "chloro", "molecule": "NCc1cccc(C(=O)CCl)c1", "product": "NCc1cccc([C]=O)c1 + [CH2]Cl", "bond_dissociation_enthalpy_kj_per_mol": 332.0}
{"substituent": "acetamido", "molecule": "CC(=O)NCC(=O)c1cccc(CN)c1", "product": "[CH2]NC(C)=O + NCc1cccc([C]=O)c1", "bond_dissociation_enthalpy_kj_per_mol": 332.6}
{"substituent": "nitro", "molecule": "NCc1cccc(C(=O)C[N+](=O)[O-])c1", "product": "NCc1cccc([C]=O)c1 + [CH2][N+](=O)[O-]", "bond_dissociation_enthalpy_kj_per_mol": 336.8}
{"substituent": "cyclopropyl", "molecule": "NCc1cccc(C(=O)CC2CC2)c1", "product": "NCc1cccc([C]=O)c1 + [CH2]C1CC1", "bond_dissociation_enthalpy_kj_per_mol": 338.6}
{"substituent": "bromo", "molecule": "NCc1cccc(C(=O)CBr)c1", "product": "NCc1cccc([C]=O)c1 + [CH2]Br", "bond_dissociation_enthalpy_kj_per_mol": 340.6}
{"substituent": "carbamoyl", "molecule": "NCc1cccc(C(=O)CC(N)=O)c1", "product": "NCc1cccc([C]=O)c1 + [CH2]C(N)=O", "bond_dissociation_enthalpy_kj_per_mol": 341.2}
{"substituent": "fluoro", "molecule": "NCc1cccc(C(=O)CF)c1", "product": "NCc1cccc([C]=O)c1 + [CH2]F", "bond_dissociation_enthalpy_kj_per_mol": 341.6}
{"substituent": "acetoxy", "molecule": "CC(=O)OCC(=O)c1cccc(CN)c1", "product": "[CH2]OC(C)=O + NCc1cccc([C]=O)c1", "bond_dissociation_enthalpy_kj_per_mol": 343.2}
{"substituent": "hydroxy", "molecule": "NCc1cccc(C(=O)CO)c1", "product": "NCc1cccc([C]=O)c1 + [CH2]O", "bond_dissociation_enthalpy_kj_per_mol": 347.6}
{"substituent": "tert-butyl", "molecule": "CC(C)(C)CC(=O)c1cccc(CN)c1", "product": "[CH2]C(C)(C)C + NCc1cccc([C]=O)c1", "bond_dissociation_enthalpy_kj_per_mol": 349.2}
{"substituent": "trifluoromethyl", "molecule": "NCc1cccc(C(=O)CC(F)(F)F)c1", "product": "NCc1cccc([C]=O)c1 + [CH2]C(F)(F)F", "bond_dissociation_enthalpy_kj_per_mol": 349.5}
{"substituent": "methyl", "molecule": "CCC(=O)c1cccc(CN)c1", "product": "[CH2]C + NCc1cccc([C]=O)c1", "bond_dissociation_enthalpy_kj_per_mol": 351.4}
{"substituent": "ethyl", "molecule": "CCCC(=O)c1cccc(CN)c1", "product": "[CH2]CC + NCc1cccc([C]=O)c1", "bond_dissociation_enthalpy_kj_per_mol": 352.3}
{"substituent": "isopropyl", "molecule": "CC(C)CC(=O)c1cccc(CN)c1", "product": "[CH2]C(C)C + NCc1cccc([C]=O)c1", "bond_dissociation_enthalpy_kj_per_mol": 353.1}
{"substituent": "H", "molecule": "CC(=O)c1cccc(CN)c1", "product": "[CH3] + NCc1cccc([C]=O)c1", "bond_dissociation_enthalpy_kj_per_mol": 355.0}
{"substituent": "benzyl", "molecule": "NCc1cccc(C(=O)CCc2ccccc2)c1", "product": "NCc1cccc([C]=O)c1 + [CH2]Cc1ccccc1", "bond_dissociation_enthalpy_kj_per_mol": 355.4}
{"substituent": "methylsulfonyl", "molecule": "CS(=O)(=O)CC(=O)c1cccc(CN)c1", "product": "[CH2]S(C)(=O)=O + NCc1cccc([C]=O)c1", "bond_dissociation_enthalpy_kj_per_mol": 359.1}
{"substituent": "aminomethyl", "molecule": "NCCC(=O)c1cccc(CN)c1", "product": "[CH2]CN + NCc1cccc([C]=O)c1", "bond_dissociation_enthalpy_kj_per_mol": 359.2}
{"substituent": "hydroxymethyl", "molecule": "NCc1cccc(C(=O)CCO)c1", "product": "NCc1cccc([C]=O)c1 + [CH2]CO", "bond_dissociation_enthalpy_kj_per_mol": 363.1}

{"substituent": "2-thienyl", "molecule": "OC(O)(Br)Cc1cccs1", "product": "O[C](O)Br + [CH2]c1cccs1", "bond_dissociation_enthalpy_kj_per_mol": 316.2}
{"substituent": "4-nitrophenyl", "molecule": "O=[N+]([O-])c1ccc(CC(O)(O)Br)cc1", "product": "[CH2]c1ccc([N+](=O)[O-])cc1 + O[C](O)Br", "bond_dissociation_enthalpy_kj_per_mol": 322.0}
{"substituent": "phenoxy", "molecule": "OC(O)(Br)COc1ccccc1", "product": "O[C](O)Br + [CH2]Oc1ccccc1", "bond_dissociation_enthalpy_kj_per_mol": 363.2}
{"substituent": "H", "molecule": "CC(O)(O)Br", "product": "[CH3] + O[C](O)Br", "bond_dissociation_enthalpy_kj_per_mol": 373.1}
{"substituent": "chloromethyl", "molecule": "OC(O)(Br)CCCl", "product": "O[C](O)Br + [CH2]CCl", "bond_dissociation_enthalpy_kj_per_mol": 375.1}
{"substituent": "propargyl", "molecule": "C#CCCC(O)(O)Br", "product": "C#CC[CH2] + O[C](O)Br", "bond_dissociation_enthalpy_kj_per_mol": 375.8}
{"substituent": "aminomethyl", "molecule": "NCCC(O)(O)Br", "product": "[CH2]CN + O[C](O)Br", "bond_dissociation_enthalpy_kj_per_mol": 400.9}